Geometry and vibrations, calculated (gas phase, Å, at the energy minimum)

**O=C(C1CC1)[C@@H]1C[C@H]1S(=O)(=O)Nc1ccccc1, C13H15NO3S**

33
O=C(C1CC1)[C@@H]1C[C@H]1S(=O)(=O)Nc1ccccc1 C13H15NO3S
H -1.82 2.98 -4.44
H -1.41 1.05 4.10
H -1.66 -0.42 5.17
H 2.66 -1.09 0.10
C 1.95 -0.37 0.47
C -2.20 1.08 -3.51
H 0.20 -1.57 3.96
N 0.34 -1.42 -2.46
C 0.97 -0.88 1.50
C 0.52 -0.55 0.09
H 1.64 0.65 -3.46
H 0.92 1.28 4.89
O 1.00 -2.96 -0.69
H -3.27 1.20 -3.52
H 1.32 -1.52 -2.68
C -0.00 1.92 -4.03
H -2.27 -0.87 -2.60
O 0.46 1.27 2.33
H 0.64 2.69 -4.43
C -0.26 -0.23 -2.97
C 0.56 0.77 -3.49
H 2.28 0.65 0.59
H 0.72 -0.19 5.97
C 0.51 0.08 2.55
C 0.13 -0.50 3.86
C -0.98 0.21 4.61
H 1.03 -1.93 1.75
C 0.42 0.34 5.08
C -1.64 -0.08 -2.99
O -1.34 -2.11 -0.76
H -0.11 0.32 -0.03
S 0.06 -1.91 -0.91
C -1.38 2.08 -4.03

Harmonic vibrations (cm^-1): 19, 21, 26, 41, 48, 95, 128, 150, 188, 204, 249, 270, 287, 299, 334, 349, 402, 415, 428, 501, 532, 556, 584, 626, 648, 664, 706, 721, 766, 768, 786, 823, 836, 841, 847, 877, 882, 911, 922, 930, 956, 970, 986, 1006, 1019, 1037, 1050, 1057, 1086, 1097, 1104, 1109, 1114, 1121, 1127, 1144, 1174, 1193, 1200, 1217, 1218, 1232, 1250, 1294, 1302, 1348, 1390, 1395, 1436, 1443, 1462, 1478, 1500, 1508, 1533, 1642, 1651, 1740, 3151, 3154, 3156, 3173, 3190, 3193, 3195, 3199, 3203, 3212, 3229, 3248, 3256, 3261, 3570
Zero-point energy: 691.8 kJ/mol
Entropy at 298.15 K (vibrations below 60 cm^-1 counted as 60): 549.9 J/(mol K)
Rotational constants (GHz): 0.658, 0.209, 0.186

**O=C(C1CC1)N(CO)[C@@H]1CC[C@@H]2CCS[C@H](Cl)[C@@H]2CN1, C14H23ClN2O2S**

43
O=C(C1CC1)N(CO)[C@@H]1CC[C@@H]2CCS[C@H](Cl)[C@@H]2CN1 C14H23ClN2O2S
O 1.46 2.98 0.87
C 0.39 -4.16 -0.14
Cl 0.13 -4.86 1.48
H 1.89 -0.46 -2.46
H -2.06 0.68 0.24
C -0.48 -1.86 0.55
H -0.28 5.53 3.16
C -0.35 5.32 0.95
C 0.26 2.85 1.09
H -1.54 3.75 2.00
S -1.05 -4.57 -1.16
C 0.67 -2.67 -0.08
H 0.48 -4.45 -2.99
H 2.45 -0.65 -0.82
H 1.25 -4.69 -0.55
H 1.54 -2.56 0.58
H 0.35 5.34 0.13
C -0.38 -3.86 -2.68
H -1.22 -1.60 -0.20
C -0.00 -2.40 -2.53
C 0.20 5.07 2.31
C 0.45 0.49 0.52
H -1.74 0.32 2.45
C -1.79 1.47 0.95
H -0.99 -2.49 1.27
N -0.07 -0.66 1.26
N -0.37 1.67 0.84
O -2.22 1.13 2.25
H 0.37 -2.03 -3.49
C 1.56 -0.72 -1.45
H 1.27 4.92 2.39
H 1.45 0.74 0.88
H 0.57 -0.90 2.01
C 1.08 -2.17 -1.48
H -1.16 -3.99 -3.43
H -0.90 -1.82 -2.30
H 0.86 1.30 -1.36
C -0.56 3.97 1.62
H -2.32 2.37 0.67
H 1.94 -2.78 -1.78
H -0.44 0.14 -1.42
H -1.22 5.95 0.85
C 0.55 0.33 -0.99

Harmonic vibrations (cm^-1): 15, 28, 47, 57, 80, 94, 107, 121, 147, 160, 208, 212, 236, 261, 278, 287, 302, 309, 327, 342, 361, 372, 401, 408, 481, 499, 528, 554, 606, 624, 652, 670, 693, 719, 738, 751, 783, 792, 802, 818, 827, 849, 884, 904, 914, 926, 954, 962, 976, 996, 1004, 1039, 1055, 1062, 1068, 1075, 1092, 1093, 1103, 1116, 1126, 1139, 1146, 1162, 1199, 1213, 1216, 1221, 1229, 1233, 1251, 1257, 1273, 1277, 1294, 1309, 1325, 1332, 1352, 1362, 1370, 1379, 1396, 1402, 1409, 1417, 1422, 1428, 1446, 1460, 1472, 1479, 1484, 1488, 1491, 1501, 1508, 1515, 1531, 1699, 2988, 3004, 3022, 3030, 3037, 3042, 3046, 3067, 3072, 3074, 3082, 3086, 3098, 3109, 3121, 3142, 3151, 3158, 3220, 3245, 3261, 3556, 3752
Zero-point energy: 971.0 kJ/mol
Entropy at 298.15 K (vibrations below 60 cm^-1 counted as 60): 601.8 J/(mol K)
Rotational constants (GHz): 0.632, 0.132, 0.123

**O=C(C1CC1)N(CO)[C@@H]1CC[C@@H]2CCS[C@H](Cl)[C@H]2CN1, C14H23ClN2O2S**

43
O=C(C1CC1)N(CO)[C@@H]1CC[C@@H]2CCS[C@H](Cl)[C@H]2CN1 C14H23ClN2O2S
Cl -0.22 4.74 1.18
H -0.17 -2.20 0.54
O -0.51 -1.35 -1.79
N 0.84 0.80 -0.37
C -0.71 3.29 2.11
H 2.08 -2.93 -3.08
S -2.31 3.73 2.81
H 3.35 -1.89 -2.01
C 0.05 -1.23 0.99
H -1.68 -0.23 0.18
H 1.40 1.63 1.45
C -2.63 2.16 3.64
H -3.31 1.15 1.88
C 0.66 -1.70 -1.92
H 3.56 -1.07 -0.46
H 1.18 -2.20 -5.28
H -3.62 2.26 4.08
H -1.96 -1.15 1.63
H -1.91 2.03 4.45
C -2.57 1.00 2.66
C 1.14 -0.53 0.14
C 0.69 1.84 0.64
C -1.19 0.80 2.03
O 3.07 0.10 -2.09
H -1.42 2.21 0.41
C -1.25 -0.46 1.16
H 0.02 0.75 -0.97
H -0.11 -1.23 -4.41
N 1.60 -1.38 -0.96
H 0.02 3.19 2.91
C 0.53 -2.10 -4.42
H 0.47 -1.44 1.98
C 0.01 -3.33 -3.76
H 2.48 0.73 -1.65
C 1.09 -2.51 -3.08
H -2.83 0.09 3.19
C 2.97 -1.10 -1.37
H -0.97 -3.27 -3.31
H 1.00 2.78 0.19
C -0.71 2.03 1.23
H 2.02 -0.40 0.78
H 0.32 -4.29 -4.15
H -0.47 0.63 2.84

Harmonic vibrations (cm^-1): 20, 28, 38, 58, 80, 84, 92, 126, 135, 180, 206, 223, 254, 270, 282, 285, 296, 318, 331, 336, 351, 371, 414, 424, 479, 489, 538, 560, 574, 621, 640, 661, 709, 746, 755, 775, 797, 809, 818, 829, 844, 856, 883, 902, 922, 934, 941, 966, 1011, 1029, 1060, 1063, 1070, 1075, 1077, 1093, 1098, 1099, 1111, 1116, 1128, 1136, 1144, 1157, 1174, 1194, 1205, 1210, 1214, 1229, 1234, 1240, 1260, 1278, 1289, 1314, 1323, 1343, 1349, 1354, 1375, 1382, 1387, 1389, 1395, 1404, 1414, 1423, 1462, 1467, 1472, 1481, 1482, 1487, 1494, 1502, 1504, 1505, 1543, 1707, 2969, 3014, 3022, 3026, 3028, 3035, 3036, 3038, 3056, 3061, 3072, 3086, 3105, 3109, 3111, 3149, 3155, 3158, 3227, 3248, 3261, 3516, 3623
Zero-point energy: 970.8 kJ/mol
Entropy at 298.15 K (vibrations below 60 cm^-1 counted as 60): 601.7 J/(mol K)
Rotational constants (GHz): 0.570, 0.140, 0.126

**O=C([C@@H]1C[C@@H]1C(F)(F)CCC(F)F)[C@@H]1SCSC[C@H]1OC(F)(F)F, C13H15F7O2S2**

39
O=C([C@@H]1C[C@@H]1C(F)(F)CCC(F)F)[C@@H]1SCSC[C@H]1OC(F)(F)F C13H15F7O2S2
C 0.84 0.11 -0.37
H -1.42 1.11 -2.84
F -4.95 -0.63 0.27
C 0.27 0.31 -1.73
F -2.25 3.11 -1.86
H 1.44 -1.90 -0.90
C -3.17 0.73 -0.42
H -2.68 -0.17 -0.81
O 1.02 1.00 0.42
C -0.44 -1.35 2.18
H -0.31 -0.27 2.12
C 4.25 -0.82 -0.17
H 0.95 1.43 -3.53
H 2.44 -0.49 1.51
H 1.29 2.24 -1.92
H 1.82 -3.47 1.57
F 4.65 0.04 0.77
H -1.42 1.30 0.73
S -0.42 -2.05 0.53
C 0.70 1.55 -2.49
H 0.14 -0.59 -2.31
S 0.83 -2.07 3.27
H 3.00 -2.67 2.62
H -4.64 1.13 1.14
O 3.52 -1.82 0.32
F -0.48 3.25 -0.61
C -1.37 2.36 -1.10
C 2.30 -1.45 1.02
F -3.34 -0.26 1.71
C -2.14 1.75 0.04
F 5.32 -1.33 -0.75
C -4.07 0.31 0.70
H -3.80 1.15 -1.21
H -2.62 2.58 0.56
C -0.72 1.41 -2.08
F 3.59 -0.10 -1.08
C 1.17 -1.33 -0.01
H -1.41 -1.57 2.61
C 2.08 -2.53 2.06

Harmonic vibrations (cm^-1): 13, 23, 35, 38, 43, 63, 64, 78, 90, 105, 131, 147, 156, 170, 182, 194, 207, 237, 247, 257, 280, 297, 317, 332, 367, 371, 384, 440, 460, 475, 491, 505, 519, 568, 586, 623, 627, 630, 674, 690, 699, 710, 750, 763, 790, 795, 816, 821, 847, 870, 886, 917, 922, 936, 973, 1012, 1017, 1038, 1054, 1080, 1085, 1104, 1106, 1136, 1138, 1142, 1156, 1160, 1169, 1185, 1199, 1206, 1209, 1220, 1240, 1249, 1262, 1276, 1283, 1304, 1312, 1314, 1330, 1385, 1396, 1411, 1413, 1430, 1444, 1451, 1452, 1480, 1485, 1498, 1502, 1756, 3058, 3065, 3070, 3072, 3091, 3092, 3101, 3118, 3134, 3142, 3149, 3158, 3176, 3185, 3260
Zero-point energy: 739.1 kJ/mol
Entropy at 298.15 K (vibrations below 60 cm^-1 counted as 60): 686.6 J/(mol K)
Rotational constants (GHz): 0.281, 0.143, 0.107